**Calculated bonds broken and formed (isolated molecules, 298.15 K, bond dissociation enthalpies in kJ/mol, from a machine-learned potential, ±2 kJ/mol)**

COC(=O)C1COC(C(=O)OO)C1 + C (methane) -> COC(C)=O (methyl acetate) + O=C(OO)C1CCCO1: ΔH 13.1 kJ/mol
  broken: C-C in COC(=O)C1COC(C(=O)OO)C1 382.7, C-H in C (methane) 438.0
  formed: C-C in COC(C)=O (methyl acetate) 395.3, C-H in O=C(OO)C1CCCO1 412.3

COC(=O)C1COC(N(C)C)C1 + ClCl (chlorine) -> CN(C)C1CC(Cl)CO1 + COC(=O)Cl: ΔH -82.5 kJ/mol
  broken: C-C in COC(=O)C1COC(N(C)C)C1 382.1, Cl-Cl in ClCl (chlorine) 242.0
  formed: C-Cl in CN(C)C1CC(Cl)CO1 346.9, C-Cl in COC(=O)Cl 359.7